# Tautomeric equilibria (computed, gas phase, 298.15 K, ±2 kJ/mol)

| tautomer A | tautomer B | ΔH (A to B) (kJ/mol) | ΔG (A to B) (kJ/mol) |
| --- | --- | --- | --- |
| CNC(C)(CNO)c1nc(CBr)c2c(O)nccc2n1 | CNC(C)(CNO)c1nc2ccnc(=O)c-2c(CBr)[nH]1 | 54 | 52 |
| CNC(C)(CNO)c1nc(CBr)c2c(O)nccc2n1 | CNC(C)(CNO)c1nc(CBr)c2c(=O)[nH]ccc2n1 | -21 | -25 |
| CNC(C)(CNO)c1nc(CBr)c2c(O)nccc2n1 | CNC(C)(CNO)c1nc(CBr)c2c(=O)nccc-2[nH]1 | 59 | 55 |
| O=CC(C=CCl)c1cccs1 | OC=C(C=CCl)c1cccs1 | -2 | -1 |
| CSc1c[nH]c(C(C)C)n1 | CSC1=CNC(=C(C)C)N1 | 111 | 105 |
| CSc1c[nH]c(C(C)C)n1 | CSc1cnc(C(C)C)[nH]1 | -1 | -1 |
| CC(=O)Oc1ncc(C(=O)O)cn1 | C=C(O)Oc1ncc(C(=O)O)cn1 | 92 | 96 |